Conformers (computed, isolated molecules, atoms numbered as in the SMILES, hydrogens last, ±0.1 kcal/mol)

CO[C@]12CCOCCC[C@@H]1CNCS2:

conformer: shape, ΔE (kcal/mol)
1: C1-O2-C3-C4 -53°, 0.00
2: C1-O2-C3-C4 -51°; O2 on C3 axial; C4 on C3 equatorial; C9 on C10 equatorial, 0.51
3: C1-O2-C3-C4 -46°; O2 on C3 axial; C4 on C3 equatorial; C9 on C10 equatorial, 2.85
4: C1-O2-C3-C4 -171°; O2 on C3 axial; C4 on C3 equatorial; C9 on C10 equatorial, 3.46

CO[C@]12CCS[C@H]1CCc1ccn(CO)c12:

1: C1-O2-C3-C4 170°; C12-N13-C14-O15 -111°; N13-C14-O15-H33 -65°; hydrogen bond O15-H···O2 1.89 Å, 0.00
2: C1-O2-C3-C4 173°; C12-N13-C14-O15 92°; N13-C14-O15-H33 -61°, 1.64
3: C1-O2-C3-C4 172°; C12-N13-C14-O15 -81°; N13-C14-O15-H33 63°, 2.73
4: C1-O2-C3-C4 56°; C12-N13-C14-O15 -90°; N13-C14-O15-H33 -63°; hydrogen bond O15-H···O2 1.99 Å, 4.33